Proton affinities of O=C(O)c1cc2ccccc2o1 (computed, gas phase, 298.15 K, machine-learned potential, ±0.5 kcal/mol):

ion formed: atom; proton affinity (kcal/mol)
OC(=[OH+])c1cc2ccccc2o1: O; 201.9